Computed isomers (isolated molecules, 298.15 K, from a machine-learned potential, ±1 kJ/mol):

C5H15N5O3S3:

isomer: ΔH relative to the lowest isomer listed (kJ/mol)
- CS[C@@H]1S[C@@H](NO)NC(N)(N)[C@@H]1S(N)(=O)=O: 15
- CS[C@@H]1S[C@@H](NO)NC(N)(N)[C@H]1S(N)(=O)=O: 11
- CS[C@@H]1S[C@H](NO)NC(N)(N)[C@@H]1S(N)(=O)=O: 5
- CS[C@@H]1S[C@H](NO)NC(N)(N)[C@H]1S(N)(=O)=O: 0

C7H11F2N5O:

- O[C@@H]([C@H]1CCNN1)n1ncc(C(F)F)n1: 14
- O[C@@H]([C@@H]1CCNN1)n1ncc(C(F)F)n1: 0

C9H12F2N2OS:

- FC(F)[C@@H](O[C@@H]1CCSC1)n1cccn1: 3
- FC(F)[C@@H](O[C@H]1CCSC1)n1cccn1: 0